# Calculated vibrations (isolated molecules, harmonic)

## CC(C)(C)c1nccc2cccc(OC/C(F)=N\c3csnn3)c12, C17H17FN4OS

Vibrational wavenumbers, cm⁻¹: 22, 38, 58, 65, 74, 91, 105, 123, 137, 151, 171, 197, 212, 238, 250, 279, 288, 317, 319, 325, 361, 370, 384, 413, 427, 459, 463, 482, 509, 514, 533, 538, 548, 558, 579, 609, 638, 663, 691, 701, 747, 771, 774, 780, 802, 816, 820, 843, 853, 882, 890, 906, 946, 953, 966, 967, 980, 984, 1015, 1032, 1038, 1051, 1056, 1103, 1119, 1154, 1163, 1187, 1202, 1217, 1227, 1244, 1250, 1264, 1270, 1289, 1316, 1332, 1340, 1366, 1390, 1397, 1398, 1414, 1429, 1462, 1478, 1481, 1490, 1490, 1493, 1507, 1514, 1529, 1535, 1537, 1599, 1628, 1662, 1796, 3035, 3036, 3041, 3048, 3099, 3106, 3110, 3112, 3148, 3168, 3176, 3182, 3186, 3198, 3201, 3215, 3265
Zero-point energy: 199.2 kcal/mol
Entropy at 298.15 K (vibrations below 60 cm^-1 counted as 60): 625.1 J/(mol K)
Rotational constants (GHz): 0.319, 0.220, 0.214

## CC(C)(C)c1nccc2ccccc12, C13H15N

Vibrational wavenumbers, cm⁻¹: 62, 98, 160, 171, 177, 218, 227, 282, 316, 331, 333, 377, 393, 460, 464, 474, 519, 548, 574, 594, 687, 694, 762, 808, 819, 820, 840, 888, 888, 948, 952, 966, 981, 988, 1007, 1013, 1045, 1054, 1056, 1095, 1156, 1170, 1200, 1232, 1243, 1258, 1273, 1309, 1344, 1390, 1401, 1404, 1404, 1434, 1455, 1481, 1486, 1492, 1497, 1507, 1510, 1527, 1545, 1605, 1632, 1668, 3037, 3037, 3043, 3104, 3106, 3120, 3139, 3143, 3144, 3176, 3179, 3191, 3196, 3206, 3259
Zero-point energy: 155.5 kcal/mol
Entropy at 298.15 K (vibrations below 60 cm^-1 counted as 60): 448.6 J/(mol K)
Rotational constants (GHz): 1.164, 0.605, 0.437

## CC(C)(C)c1nccc2nc(C#N)ccc12, C13H13N3

Vibrational wavenumbers, cm⁻¹: 46, 96, 101, 117, 163, 184, 198, 219, 234, 285, 314, 318, 334, 377, 392, 410, 421, 461, 503, 526, 540, 559, 595, 656, 666, 706, 722, 816, 819, 857, 866, 872, 948, 949, 958, 967, 995, 1002, 1008, 1048, 1054, 1086, 1149, 1184, 1220, 1243, 1245, 1262, 1298, 1324, 1373, 1382, 1388, 1406, 1406, 1435, 1482, 1486, 1494, 1496, 1508, 1510, 1526, 1528, 1602, 1622, 1646, 2287, 3040, 3040, 3045, 3109, 3111, 3123, 3138, 3139, 3141, 3188, 3214, 3223, 3259
Zero-point energy: 146.8 kcal/mol
Entropy at 298.15 K (vibrations below 60 cm^-1 counted as 60): 485.8 J/(mol K)
Rotational constants (GHz): 1.122, 0.347, 0.281

## CC(C)(C)c1ncccc1CC[C@H]1CC[C@@H](Oc2cnsn2)C1, C18H25N3OS

Vibrational wavenumbers, cm⁻¹: 5, 20, 31, 39, 54, 75, 80, 106, 114, 133, 173, 193, 207, 229, 242, 257, 277, 307, 312, 330, 333, 343, 369, 372, 391, 407, 426, 497, 498, 523, 524, 548, 566, 579, 620, 649, 692, 703, 711, 747, 778, 798, 799, 814, 824, 843, 867, 874, 875, 876, 885, 936, 948, 952, 954, 962, 965, 981, 995, 1001, 1028, 1040, 1041, 1049, 1051, 1080, 1091, 1099, 1121, 1132, 1157, 1165, 1203, 1211, 1223, 1228, 1238, 1244, 1254, 1274, 1282, 1294, 1302, 1312, 1318, 1324, 1339, 1352, 1360, 1378, 1380, 1395, 1401, 1402, 1405, 1429, 1437, 1471, 1477, 1479, 1481, 1486, 1487, 1491, 1493, 1503, 1506, 1508, 1522, 1530, 1561, 1609, 1635, 3003, 3020, 3033, 3035, 3040, 3041, 3043, 3050, 3059, 3069, 3097, 3102, 3105, 3105, 3113, 3116, 3121, 3123, 3137, 3143, 3150, 3162, 3168, 3207, 3231
Zero-point energy: 256.4 kcal/mol
Entropy at 298.15 K (vibrations below 60 cm^-1 counted as 60): 645.3 J/(mol K)
Rotational constants (GHz): 0.426, 0.100, 0.089